## Binding of pairs of molecules, computed (isolated molecules, best geometry found, against the relaxed molecules far apart, ±0.004 eV)

| pair | energy gained on contact (eV) | closest contact |
| --- | --- | --- |
| CC[SiH2]OC[SiH3] with OC=O | 0.413 | O···H 1.73 Å |
| CC#CC[P@@H]S with C1CO1 | 0.163 | H···O 2.39 Å |
| CC(C)Br with C1CCOC1 | 0.202 | H···O 2.45 Å |
| C[C@@H](CO)CCl with C#C | 0.188 | H···C 2.38 Å |
| Fc1ccon1 with N | 0.186 | H···N 2.43 Å |
| CC(=O)[O-] with C1=CCC=C1 | 0.422 | O···H 2.13 Å |
| NC1=NOCC1 with O | 0.410 | N···H 1.96 Å |
| CCO with C1CCCC1 | 0.105 | H···H 2.22 Å |